Proton affinities of CC(=O)OCC=Cc1cccc(C(C)=O)c1 (computed, isolated molecules, 298.15 K, ±0.6 kcal/mol)

ion formed: atom; proton affinity (kcal/mol)
CC(=O)c1cccc(C=CCOC(C)=[OH+])c1: O; 213.2